# Tautomeric equilibria (computed, gas phase, 298.15 K, machine-learned potential, ±0.5 kcal/mol)

| tautomer A | tautomer B | ΔH (A to B) (kcal/mol) | ΔG (A to B) (kcal/mol) |
| --- | --- | --- | --- |
| C=C(C)C=C(O)ON=COC(F)(F)F | C=C(C)CC(=O)ON=COC(F)(F)F | -20.1 | -19.9 |
| C=C(C)C=C(O)ONC=S | C=C(C)CC(=O)ON=CS | -25.5 | -25.2 |
| C=C(C)CC(=O)ONC=S | C=C(C)CC(=O)ON=CS | -3.5 | -3.2 |
| C=C(C)C=C(O)ON=CS | C=C(C)CC(=O)ON=CS | -17.7 | -17.8 |
| C=CC=NOC(O)=CC(=O)O | C=CC=NOC(=O)CC(=O)O | -5.4 | -6.4 |
| C=CC=NOC(=O)C=C(O)O | C=CC=NOC(=O)CC(=O)O | -6.9 | -7.9 |
| C=CC=C(O)ON=Cc1ccc(N)cc1 | C=CCC(=O)ON=Cc1ccc(N)cc1 | -15.5 | -16.2 |
| C=CC=C(O)ONC=C1C=CC(=N)C=C1 | C=CCC(=O)ON=Cc1ccc(N)cc1 | -47.5 | -48.3 |
| C=CCC(=O)ONC=C1C=CC(=N)C=C1 | C=CCC(=O)ON=Cc1ccc(N)cc1 | -27.4 | -27.9 |
| C=CCC=C(O)ON=C | C=CCCC(=O)ON=C | -21.4 | -20.9 |
| C=CCC=C(O)ON=CC(C)C | C=CCCC(=O)ON=CC(C)C | -21.5 | -21.3 |
| C=CCC=C(O)ON=CC(N)=O | C=CCCC(=O)ON=CC(N)=O | -23.6 | -23.1 |
| C=CCCC(=O)ON=CC(=N)O | C=CCCC(=O)ON=CC(N)=O | -13.8 | -14.2 |
| C=CCC=C(O)ON=CC(=N)O | C=CCCC(=O)ON=CC(N)=O | -36.1 | -36.6 |
| C=CCC=C(O)ON=CCF | C=CCCC(=O)ON=CCF | -21.3 | -21.0 |
| C=NOC(O)=CC#CC | C=NOC(=O)CC#CC | -15.4 | -15.6 |
| C=NOC(O)=CC#N | C=NOC(=O)CC#N | -12.7 | -12.8 |
| C=NOC(O)=CC(=O)O | C=NOC(=O)CC(=O)O | -11.4 | -11.8 |
| C=NOC(=O)C=C(O)O | C=NOC(=O)CC(=O)O | -6.9 | -7.8 |
| C=NOC(O)=CC(=O)OC | C=NOC(=O)CC(=O)OC | -6.2 | -7.0 |
| C=NOC(=O)C=C(O)OC | C=NOC(=O)CC(=O)OC | -9.1 | -10.2 |